## Proton affinities, computed (gas phase, 298.15 K, machine-learned potential, ±2 kJ/mol)

### CSc1cccc(C(N)=O)c1N

ion formed: atom; proton affinity (kJ/mol)
- CSc1cccc(C(N)=O)c1[NH3+]: N; 934.4
- CSc1cccc(C(N)=[OH+])c1N: O; 932.5
- C[SH+]c1cccc(C(N)=O)c1N: S; 837.8

### CSCS(=O)(=O)NCC(C)C

- CSCS(=O)(=[OH+])NCC(C)C: O; 829.4
- C[SH+]CS(=O)(=O)NCC(C)C: S; 827.3